## Bond lengths and angles (computed, gas phase, atoms numbered as in the SMILES, hydrogens last)

### CO[C@@](C=O)(CO)[C@H]1CC[C@H](N)CN1

bond     length (Å)
C1-O2    1.420
O2-C3    1.417
C3-C4    1.524
C4=O5    1.209
C3-C6    1.533
C6-O7    1.413
C3-C8    1.535
C8-C9    1.529
C9-C10   1.526
C10-C11  1.520
C11-N12  1.458
C11-C13  1.530
C13-N14  1.457
N14-C8   1.461

angle       value (degrees)
C1-O2-C3    115.2
O2-C3-C4    109.1
O2-C3-C6    114.0
O2-C3-C8    105.8
C4-C3-C6    110.7
C4-C3-C8    106.5
C6-C3-C8    110.4
C3-C4-O5    122.8
C3-C6-O7    114.2
C3-C8-C9    113.2
C3-C8-N14   107.8
C9-C8-N14   113.1
C8-C9-C10   110.3
C9-C10-C11  111.4

### C#C[C@@H]1N[C@]23COC[C@@H](OCC)[C@@]2(NC)C[C@H](OC)O[C@H]3S1

bond     length (Å)
C1#C2    1.205
C2-C3    1.454
C3-N4    1.460
N4-C5    1.457
C5-C6    1.546
C6-O7    1.414
O7-C8    1.410
C8-C9    1.528
C9-O10   1.421
O10-C11  1.419
C11-C12  1.517
C9-C13   1.546
C13-N14  1.473
N14-C15  1.462
C13-C16  1.547
C16-C17  1.526
C17-O18  1.404
O18-C19  1.420
C17-O20  1.425
O20-C21  1.407
C21-S22  1.809
S22-C3   1.882
C13-C5   1.545
C21-C5   1.532

angle       value (degrees)
C1-C2-C3    179.2
C2-C3-N4    111.4
C2-C3-S22   111.4
N4-C3-S22   109.2
C3-N4-C5    108.5
N4-C5-C6    110.5
N4-C5-C13   112.4
N4-C5-C21   105.2
C6-C5-C13   111.0
C6-C5-C21   109.9
C13-C5-C21  107.7
C5-C6-O7    113.3
C6-O7-C8    110.1
O7-C8-C9    111.1

### C#C[C@@H]1N[C@]23COC[C@@H](OCC)[C@]2(NC)C[C@H](OC)O[C@H]3S1

bond     length (Å)
C1#C2    1.205
C2-C3    1.453
C3-N4    1.476
N4-C5    1.478
C5-C6    1.532
C6-O7    1.422
O7-C8    1.420
C8-C9    1.539
C9-O10   1.415
O10-C11  1.419
C11-C12  1.509
C9-C13   1.525
C13-N14  1.478
N14-C15  1.458
C13-C16  1.530
C16-C17  1.544
C17-O18  1.386
O18-C19  1.421
C17-O20  1.451
O20-C21  1.398
C21-S22  1.807
S22-C3   1.908
C13-C5   1.559
C21-C5   1.532

angle       value (degrees)
C1-C2-C3    178.5
C2-C3-N4    110.8
C2-C3-S22   110.8
N4-C3-S22   110.5
C3-N4-C5    106.1
N4-C5-C6    104.7
N4-C5-C13   118.1
N4-C5-C21   99.3
C6-C5-C13   106.5
C6-C5-C21   122.8
C13-C5-C21  106.4
C5-C6-O7    108.0
C6-O7-C8    117.7
O7-C8-C9    114.2

### COC(=O)[C@@H]1CCC[C@@H](C(F)(F)F)C1

bond     length (Å)
C1-O2    1.432
O2-C3    1.343
C3=O4    1.206
C3-C5    1.513
C5-C6    1.535
C6-C7    1.524
C7-C8    1.525
C8-C9    1.528
C9-C10   1.508
C10-F11  1.341
C10-F12  1.343
C10-F13  1.339
C9-C14   1.530
C14-C5   1.527

angle       value (degrees)
C1-O2-C3    114.6
O2-C3-O4    123.0
O2-C3-C5    110.9
O4-C3-C5    126.1
C3-C5-C6    110.4
C3-C5-C14   111.8
C6-C5-C14   111.1
C5-C6-C7    111.3
C6-C7-C8    110.9
C7-C8-C9    110.6
C8-C9-C10   110.7
C8-C9-C14   111.6
C10-C9-C14  110.3
C9-C10-F11  111.7

### C#C[C@@H]1CCCCC[C@@H](CC(=O)[C@@H]2CCOC2)C1

bond     length (Å)
C1#C2    1.206
C2-C3    1.466
C3-C4    1.541
C4-C5    1.534
C5-C6    1.530
C6-C7    1.529
C7-C8    1.538
C8-C9    1.537
C9-C10   1.539
C10-C11  1.508
C11=O12  1.213
C11-C13  1.518
C13-C14  1.544
C14-C15  1.528
C15-O16  1.419
O16-C17  1.413
C9-C18   1.526
C18-C3   1.536
C17-C13  1.550

angle        value (degrees)
C1-C2-C3     178.0
C2-C3-C4     109.8
C2-C3-C18    110.4
C4-C3-C18    116.7
C3-C4-C5     114.9
C4-C5-C6     115.1
C5-C6-C7     118.1
C6-C7-C8     115.3
C7-C8-C9     115.4
C8-C9-C10    110.0
C8-C9-C18    114.8
C10-C9-C18   108.6
C9-C10-C11   111.8
C10-C11-O12  122.2

### C#C[C@@H]1CCCCC[C@H](CC(=O)[C@H]2CCOC2)C1

bond     length (Å)
C1#C2    1.207
C2-C3    1.466
C3-C4    1.539
C4-C5    1.531
C5-C6    1.537
C6-C7    1.533
C7-C8    1.529
C8-C9    1.530
C9-C10   1.522
C10-C11  1.512
C11=O12  1.213
C11-C13  1.514
C13-C14  1.534
C14-C15  1.523
C15-O16  1.422
O16-C17  1.411
C9-C18   1.537
C18-C3   1.538
C17-C13  1.557

angle        value (degrees)
C1-C2-C3     178.3
C2-C3-C4     110.3
C2-C3-C18    108.9
C4-C3-C18    115.1
C3-C4-C5     116.8
C4-C5-C6     117.3
C5-C6-C7     117.2
C6-C7-C8     116.7
C7-C8-C9     116.5
C8-C9-C10    109.3
C8-C9-C18    112.3
C10-C9-C18   111.4
C9-C10-C11   114.2
C10-C11-O12  122.0